A relaxed molecule, computed positions (Å). Atoms in no particular order

24
C11H12O
C -1.608 1.772 -0.905
H 3.328 -2.495 2.866
C 0.028 0.466 0.408
C 0.880 0.338 1.568
H 1.597 -1.681 -0.781
H -2.735 0.574 -3.628
H 0.266 -2.409 0.111
H -2.577 3.704 -0.655
H 1.702 -3.364 -0.263
H -3.775 3.027 -3.030
H 2.235 -0.516 2.872
C 2.858 -2.778 1.933
C -3.059 2.455 -2.467
C 1.352 -2.375 0.023
C -2.436 2.807 -1.232
C -0.733 1.564 0.216
H 0.851 1.192 2.237
C 1.990 -1.958 1.316
H -0.016 -0.320 -0.328
O -1.682 0.802 -1.863
C 1.697 -0.672 1.943
H -0.711 2.370 0.940
H 3.113 -3.742 1.517
C -2.567 1.237 -2.799

Bonds of each atom but hydrogen, with their lengths:
C1: C15 1.365, C16 1.437, O20 1.365
C3: C4 1.445, C16 1.350, H19 1.078
C4: C3 1.445, H17 1.085, C21 1.352
C12: H2 1.082, C18 1.344, H23 1.080
C13: H10 1.076, C15 1.427, C24 1.355
C14: H5 1.090, H7 1.090, H9 1.087, C18 1.501
C15: C1 1.365, H8 1.076, C13 1.427
C16: C1 1.437, C3 1.350, H22 1.084
C18: C12 1.344, C14 1.501, C21 1.460
O20: C1 1.365, C24 1.360
C21: C4 1.352, H11 1.085, C18 1.460
C24: H6 1.075, C13 1.355, O20 1.360

Double bonds: C3=C16, C4=C21, C12=C18
Aromatic bonds: C1:C15, C1:O20, C13:C15, C13:C24, O20:C24

C21=C4 Z: C18 and C3 on the same side
C3=C16 E: C4 and C1 on opposite sides

SMILES: C=C(C)/C=C\C=C\c1ccco1

Atoms in the order of the SMILES: C12, C18, C14, C21, C4, C3, C16, C1, C15, C13, C24, O20